## Enthalpies of homolysis (calculated, isolated molecules, 298.15 K, some bonds left out, ±0.5 kcal/mol)

### C#Cc1cccnc1S

| bond | radicals formed | enthalpy of homolysis (kcal/mol) |
| --- | --- | --- |
| C-C | [C]#C + Sc1[c]cccn1 | 140.4 |
| C-S | C#Cc1[c]nccc1 + [SH] | 86.2 |
| C-H | [C]#Cc1cccnc1S + [H] | 130.0 |
| C-H | C#Cc1[c]ccnc1S + [H] | 113.5 |
| C-H | C#Cc1c[c]cnc1S + [H] | 114.2 |
| C-H | C#Cc1cc[c]nc1S + [H] | 108.1 |
| S-H | C#Cc1cccnc1[S] + [H] | 87.9 |

### C#Cc1ncccc1F

| bond | radicals formed | enthalpy of homolysis (kcal/mol) |
| --- | --- | --- |
| C-C | [C]#C + Fc1[c]nccc1 | 132.8 |
| C-F | C#Cc1[c]cccn1 + [F] | 125.1 |
| C-H | C#Cc1n[c]ccc1F + [H] | 108.4 |
| C-H | C#Cc1nc[c]cc1F + [H] | 113.5 |
| C-H | C#Cc1ncc[c]c1F + [H] | 115.0 |

### C=C(C)c1ccccn1

| bond | radicals formed | enthalpy of homolysis (kcal/mol) |
| --- | --- | --- |
| C-C | C=[C]c1ccccn1 + [CH3] | 96.5 |
| C-C | C=[C]C + [c]1ccccn1 | 109.2 |
| C-H | [CH]=C(C)c1ccccn1 + [H] | 111.1 |
| C-H | [CH2]C(=C)c1ccccn1 + [H] | 89.0 |
| C-H | C=C(C)c1[c]cccn1 + [H] | 111.6 |
| C-H | C=C(C)c1c[c]ccn1 + [H] | 111.8 |
| C-H | C=C(C)c1cc[c]cn1 + [H] | 113.6 |
| C-H | C=C(C)c1ccc[c]n1 + [H] | 106.4 |

### C=CCc1cccnc1

| bond | radicals formed | enthalpy of homolysis (kcal/mol) |
| --- | --- | --- |
| C-C | [CH]=C + [CH2]c1cccnc1 | 88.5 |
| C-C | [CH2]C=C + [c]1cccnc1 | 88.8 |
| C-H | [CH]=CCc1cccnc1 + [H] | 111.3 |
| C-H | C=[C]Cc1cccnc1 + [H] | 108.0 |
| C-H | C=C[CH]c1cccnc1 + [H] | 81.8 |
| C-H | C=CCc1[c]ccnc1 + [H] | 112.1 |
| C-H | C=CCc1c[c]cnc1 + [H] | 112.9 |
| C-H | C=CCc1cc[c]nc1 + [H] | 107.4 |
| C-H | C=CCc1[c]nccc1 + [H] | 107.1 |